# Dissociation curves (computed, gas phase, molecules kept rigid in the shapes that they have in contact, zero with the same shapes far apart, ±0.004 eV)

## OC1=CC1 and CC(C)=O, H···O

distance (Å): interaction energy (eV)
1.37: -0.116
1.57: -0.369
1.77: -0.423
1.97: -0.396
2.17: -0.341
2.47: -0.257
2.77: -0.188
3.27: -0.113
3.77: -0.070
4.77: -0.031
5.77: -0.016
7.77: -0.006

## NN1CC1 and C=C, N···C

2.95: -0.047
3.15: -0.119
3.35: -0.134
3.55: -0.126
3.75: -0.108
4.05: -0.080
4.35: -0.057
4.85: -0.032
5.35: -0.018
6.35: -0.006
7.35: -0.003
9.35: -0.001

## c1ccoc1 and O=S=O, C···S

2.82: -0.093
3.02: -0.156
3.22: -0.171
3.42: -0.161
3.62: -0.142
3.92: -0.109
4.22: -0.082
4.72: -0.051
5.22: -0.031
6.22: -0.015
7.22: -0.007
9.22: -0.002

## CC(=S)C#N and CNC, C···N

2.51: -0.156
2.71: -0.255
2.91: -0.278
3.11: -0.263
3.31: -0.233
3.61: -0.181
3.91: -0.135
4.41: -0.080
4.91: -0.048
5.91: -0.020
6.91: -0.010
8.91: -0.003

## C=C(C)[SiH2]C and Fc1ccccc1, Si···C

3.81: -0.092
4.01: -0.158
4.21: -0.174
4.41: -0.165
4.61: -0.146
4.91: -0.113
5.21: -0.085
5.71: -0.051
6.21: -0.032
7.21: -0.013
8.21: -0.007
10.21: -0.002

## O=[N+]([O-])CCBr and c1ccoc1, Br···C

3.44: -0.125
3.64: -0.233
3.84: -0.257
4.04: -0.243
4.24: -0.214
4.54: -0.166
4.84: -0.124
5.34: -0.076
5.84: -0.046
6.84: -0.019
7.84: -0.009
9.84: -0.002